Heats of reaction, computed (gas phase, 298.15 K, ±0.03 eV)

reaction	heat of reaction (eV)	ΔG (eV)	log10 K
c1ccc(C2CCC2)nc1 (2-cyclobutylpyridine) + O[N+](=O)[O-] (nitric acid) -> O=[N+]([O-])c1ccnc(C2CCC2)c1 + O (water)	-1.246	-1.183	20.0
c1ccc(C2CCC2)nc1 (2-cyclobutylpyridine) + ClCl (chlorine) -> Clc1cccc(C2CCC2)n1 + Cl (hydrogen chloride)	-1.358	-1.336	22.6
c1ccc(C2CCC2)nc1 (2-cyclobutylpyridine) + [H][H] (hydrogen) -> CCC(C)c1ccccn1	-1.529	-1.212	20.5
c1ccc(C2CCC2)nc1 (2-cyclobutylpyridine) + ClCl (chlorine) -> Clc1ccc(C2CCC2)nc1 + Cl (hydrogen chloride)	-1.242	-1.222	20.7
c1ccc(C2CCC2)nc1 (2-cyclobutylpyridine) + O[N+](=O)[O-] (nitric acid) -> O=[N+]([O-])c1ccc(C2CCC2)nc1 + O (water)	-1.260	-1.204	20.3
c1ccc(C2CCC2)nc1 (2-cyclobutylpyridine) + ClCl (chlorine) -> ClC1CC(c2ccccn2)C1 + Cl (hydrogen chloride)	-1.404	-1.378	23.3
c1ccc(C2CCC2)nc1 (2-cyclobutylpyridine) + [H][H] (hydrogen) -> CCCCc1ccccn1	-1.456	-1.152	19.5
c1ccc(C2CCC2)nc1 (2-cyclobutylpyridine) + ClCl (chlorine) -> ClC1(c2ccccn2)CCC1 + Cl (hydrogen chloride)	-1.321	-1.288	21.8
CNc1coc(NC(C)C)n1 + O[N+](=O)[O-] (nitric acid) -> CNc1nc(NC(C)C)oc1[N+](=O)[O-] + O (water)	-1.494	-1.461	24.7
CNc1coc(NC(C)C)n1 + ClCl (chlorine) -> CNc1coc(NC(C)(C)Cl)n1 + Cl (hydrogen chloride)	-1.394	-1.342	22.7
CNc1coc(NC(C)C)n1 + C (methane) -> CC (ethane) + CCNc1nc(NC)co1	0.249	0.201	-3.4
CNc1coc(NC(C)C)n1 + ClCl (chlorine) -> CNc1nc(NC(C)C)oc1Cl + Cl (hydrogen chloride)	-1.055	-1.053	17.8
CNc1coc(NC(C)C)n1 + ClCl (chlorine) -> CC(C)Nc1nc(NCCl)co1 + Cl (hydrogen chloride)	-1.360	-1.326	22.4
CC(C)(CC(F)(F)F)[N+](=O)[O-] + 3 [H][H] (hydrogen) -> CC(C)(N)CC(F)(F)F + 2 O (water)	-4.545	-4.400	74.4
CC(C)(CC(F)(F)F)[N+](=O)[O-] + ClCl (chlorine) -> CC(C)(C(Cl)C(F)(F)F)[N+](=O)[O-] + Cl (hydrogen chloride)	-0.980	-0.937	15.8
CC(C)(CC(F)(F)F)[N+](=O)[O-] + C (methane) -> CC(C)(C)[N+](=O)[O-] + CC(F)(F)F	-0.109	-0.196	3.3
CC(C)(CC(F)(F)F)[N+](=O)[O-] + ClCl (chlorine) -> CC(CCl)(CC(F)(F)F)[N+](=O)[O-] + Cl (hydrogen chloride)	-1.108	-1.069	18.1
CC(C)(S)CC1CC1 + C (methane) -> CC(C)(C)S + CC1CC1 (methylcyclopropane)	0.108	0.007	-0.1
CC(C)(S)CC1CC1 + ClCl (chlorine) -> CC(C)(S)CC1CC1Cl + Cl (hydrogen chloride)	-1.266	-1.237	20.9
CC(C)(S)CC1CC1 + [H][H] (hydrogen) -> CCCCC(C)(C)S	-1.546	-1.236	20.9
CC(C)(S)CC1CC1 + ClCl (chlorine) -> CC(C)(S)CC1(Cl)CC1 + Cl (hydrogen chloride)	-1.231	-1.183	20.0
CC(C)(S)CC1CC1 + C (methane) -> CC(C)S + CCC1CC1 (ethylcyclopropane)	0.221	0.097	-1.6
CC(C)(S)CC1CC1 + [H][H] (hydrogen) -> CC(C)CC(C)(C)S	-1.540	-1.197	20.2
C=CC(C=O)NC(=O)c1ccccc1 + OO (hydrogen peroxide) -> C=CC(NC(=O)c1ccccc1)C(=O)O + O (water)	-3.786	-3.725	63.0
C=CC(C=O)NC(=O)c1ccccc1 + ClCl (chlorine) -> C=CC(C=O)NC(=O)c1ccccc1Cl + Cl (hydrogen chloride)	-1.096	-1.067	18.0
C=CC(C=O)NC(=O)c1ccccc1 + Br (hydrogen bromide) -> O=CC(CCBr)NC(=O)c1ccccc1	-0.789	-0.297	5.0
C=CC(C=O)NC(=O)c1ccccc1 + C (methane) -> C=CC(C=O)NC=O + Cc1ccccc1 (toluene)	0.481	0.335	-5.7
C=CC(C=O)NC(=O)c1ccccc1 + O[N+](=O)[O-] (nitric acid) -> C=CC(C=O)NC(=O)c1ccccc1[N+](=O)[O-] + O (water)	-1.077	-1.004	17.0
C=CC(C=O)NC(=O)c1ccccc1 + O (water) -> C=CC(N)C=O + O=C(O)c1ccccc1 (benzoic acid)	0.233	0.158	-2.7
C=CC(C=O)NC(=O)c1ccccc1 + [H][H] (hydrogen) -> CCC(C=O)NC(=O)c1ccccc1	-1.396	-1.011	17.1
C=CC(C=O)NC(=O)c1ccccc1 + C#N (hydrogen cyanide) -> C=CC(NC(=O)c1ccccc1)C(O)C#N	-0.662	-0.143	2.4
CC(=O)Nc1ccc(CN)nn1 + ClCl (chlorine) -> CC(=O)Nc1ccc(C(N)Cl)nn1 + Cl (hydrogen chloride)	-1.476	-1.433	24.2
CC(=O)Nc1ccc(CN)nn1 + O[N+](=O)[O-] (nitric acid) -> CC(=O)Nc1nnc(CN)cc1[N+](=O)[O-] + O (water)	-0.903	-0.820	13.9
CC(=O)Nc1ccc(CN)nn1 + C (methane) -> CC(=O)Nc1ccc(C)nn1 + CN (methylamine)	0.185	0.079	-1.3
CC(=O)Nc1ccc(CN)nn1 + ClCl (chlorine) -> CC(=O)Nc1cc(Cl)c(CN)nn1 + Cl (hydrogen chloride)	-1.228	-1.209	20.4
CC(=O)Nc1ccc(CN)nn1 + ClCl (chlorine) -> NCc1ccc(NC(=O)CCl)nn1 + Cl (hydrogen chloride)	-1.125	-1.074	18.2
CC(=O)Nc1ccc(CN)nn1 + O[N+](=O)[O-] (nitric acid) -> CC(=O)Nc1cc([N+](=O)[O-])c(CN)nn1 + O (water)	-1.049	-0.966	16.3
CC(=O)Nc1ccc(CN)nn1 + ClCl (chlorine) -> CC(=O)Nc1nnc(CN)cc1Cl + Cl (hydrogen chloride)	-1.070	-1.018	17.2
CC(=O)Nc1ccc(CN)nn1 + O (water) -> CC(=O)O (acetic acid) + NCc1ccc(N)nn1	0.080	0.022	-0.4